Geometry and vibrations of O=C(CC(F)F)O/N=C\Cc1ccccc1, C11H11F2NO2, computed (gas phase, Å, at the energy minimum):

Harmonic vibrations (cm^-1): 12, 20, 34, 52, 93, 103, 111, 142, 176, 215, 274, 346, 367, 410, 444, 468, 496, 533, 548, 560, 593, 621, 628, 712, 720, 764, 812, 861, 873, 906, 920, 927, 955, 981, 991, 1009, 1018, 1044, 1050, 1083, 1098, 1110, 1154, 1174, 1195, 1202, 1224, 1240, 1250, 1316, 1334, 1340, 1360, 1366, 1403, 1444, 1454, 1489, 1490, 1533, 1634, 1652, 1697, 1828, 3072, 3089, 3134, 3138, 3149, 3170, 3174, 3182, 3190, 3198, 3209
Zero-point energy: 5.614 eV
Entropy at 298.15 K (vibrations below 60 cm^-1 counted as 60): 516.9 J/(mol K)
Rotational constants (GHz): 1.370, 0.191, 0.184

27
C11H11F2NO2
H -2.263 -1.891 -4.326
C -1.032 -1.728 -0.670
C 0.942 0.810 2.309
C 1.208 -0.824 -1.393
H 0.023 -1.108 -3.828
O 1.021 0.265 1.062
H -2.968 -2.479 -0.144
H -3.767 -2.579 -2.485
C 0.972 2.311 2.425
H 1.165 1.347 -1.939
F 2.381 2.489 4.288
H 0.432 2.217 4.546
H 0.047 2.715 2.016
C -0.180 -1.340 -1.704
N 1.062 1.230 0.020
C -2.318 -2.174 -0.952
C -1.923 -1.844 -3.302
H 1.788 2.734 1.845
H -0.683 -1.681 0.353
F 0.904 4.064 3.961
C -0.635 -1.400 -3.019
C 1.158 0.648 -1.111
H 1.623 -1.347 -0.536
C 1.113 2.723 3.867
C -2.767 -2.231 -2.268
H 1.860 -0.986 -2.251
O 0.836 0.059 3.235